Bond strengths, computed (gas phase, 298.15 K, from a machine-learned potential, ±0.02 eV)

CC(C)(C)c1ccc(C=O)o1:

bond  radicals formed                 bond dissociation enthalpy (eV)
C-H   CC(C)(C)c1c[c]c(C=O)o1 + [H]    5.206
C-H   CC(C)(C)c1[c]cc(C=O)o1 + [H]    5.193
C-C   C[C](C)C + O=Cc1cc[c]o1         4.780
C-C   CC(C)(C)c1cc[c]o1 + [CH]=O      4.634
C-H   [CH2]C(C)(C)c1ccc(C=O)o1 + [H]  4.470
C-H   CC(C)(C)c1ccc([C]=O)o1 + [H]    3.937
C-C   [CH3] + C[C](C)c1ccc(C=O)o1     3.107

CC(C)(C)c1ccc(Cc2ccccc2)o1:

bond  radicals formed                       bond dissociation enthalpy (eV)
C-H   CC(C)(C)c1c[c]c(Cc2ccccc2)o1 + [H]    5.191
C-H   CC(C)(C)c1[c]cc(Cc2ccccc2)o1 + [H]    5.178
C-H   CC(C)(C)c1ccc(Cc2cc[c]cc2)o1 + [H]    4.893
C-H   CC(C)(C)c1ccc(Cc2[c]cccc2)o1 + [H]    4.893
C-H   CC(C)(C)c1ccc(Cc2c[c]ccc2)o1 + [H]    4.882
C-C   C[C](C)C + [c]1ccc(Cc2ccccc2)o1       4.744
C-H   [CH2]C(C)(C)c1ccc(Cc2ccccc2)o1 + [H]  4.467
C-C   CC(C)(C)c1cc[c]o1 + [CH2]c1ccccc1     4.328
C-C   [CH2]c1ccc(C(C)(C)C)o1 + [c]1ccccc1   3.772
C-H   CC(C)(C)c1ccc([CH]c2ccccc2)o1 + [H]   3.437
C-C   [CH3] + C[C](C)c1ccc(Cc2ccccc2)o1     3.165

CC(C)(C)c1ccc(F)o1:

bond  radicals formed               bond dissociation enthalpy (eV)
C-F   CC(C)(C)c1cc[c]o1 + [F]       5.659
C-H   CC(C)(C)c1c[c]c(F)o1 + [H]    5.277
C-H   CC(C)(C)c1[c]cc(F)o1 + [H]    5.189
C-C   C[C](C)C + Fc1cc[c]o1         4.811
C-H   [CH2]C(C)(C)c1ccc(F)o1 + [H]  4.459
C-C   [CH3] + C[C](C)c1ccc(F)o1     3.174